Acidities of CC(C)(NO)N1CCC1, calculated (isolated molecules, 298.15 K, from a machine-learned potential, ±0.5 kcal/mol):

ion formed	atom	deprotonation enthalpy (kcal/mol)
CC(C)(N[O-])N1CCC1	O	373.0
CC(C)([N-]O)N1CCC1	N	381.5